# Calculated geometry (isolated molecules, Å, at the energy minimum)

## O=C(O/C=N/O)[C@@H]1O[C@H]2CCC[C@H](C(F)F)CC[C@@H]2O1, C12H17F2NO5

37
O=C(O/C=N/O)[C@@H]1O[C@H]2CCC[C@H](C(F)F)CC[C@@H]2O1
C -0.1237 -1.5677 1.5488
H 2.0939 0.1151 1.8682
C -1.1044 0.4216 0.2401
F 0.5634 -1.4186 5.1600
H 0.3966 2.5690 1.1757
H 0.0897 0.1042 -8.1041
C -1.1817 -1.0574 0.5753
N -0.3217 0.5228 -6.3435
H 1.9137 2.1472 0.4029
H 0.3793 -2.8790 3.8307
C -0.6591 0.2542 -2.9168
H -1.5047 1.0367 1.0464
C 0.6753 -1.8306 3.8681
O 0.0050 1.8121 -1.2510
C -0.2075 0.0318 -5.1824
C 1.4648 0.9629 2.1396
H -2.1786 -1.2738 0.9641
C -0.1430 -0.9510 2.9477
H 0.2368 -0.9206 -4.9298
C 0.3134 0.5168 3.0572
H -1.0759 -1.5977 -0.3657
O -0.2715 -0.8522 -2.6685
O -0.6965 0.7999 -4.1614
C -1.1245 1.2895 -1.8852
H 0.8703 -1.4536 1.1146
H -0.5450 1.1672 2.8896
H -0.2761 -2.6454 1.6487
O 0.2321 -0.3606 -7.2771
H 0.8961 0.0921 -0.5227
H 0.6006 0.6842 4.0949
H 2.1097 1.6327 2.7085
F 2.0009 -1.7661 3.5544
H -1.6616 2.0940 -2.3826
H -1.1628 -1.0212 3.3388
C 1.0317 1.7270 0.8884
C 0.2871 0.9249 -0.1575
O -1.9221 0.6898 -0.9143

Rotational constants (GHz): 0.890, 0.126, 0.122

## O=C(O/C=N/O)c1n[nH]c(O)n1, C4H4N4O4

16
O=C(O/C=N/O)c1n[nH]c(O)n1
N -2.0932 0.0758 -0.8645
H 4.3609 -0.3405 3.2534
H -3.9401 0.2649 -2.4106
O 3.4096 -0.4118 3.3520
N -0.8534 0.3777 -2.6415
O -0.9413 -0.3037 1.7378
H -0.5505 0.5224 -3.5876
H 1.0544 -0.4501 2.8682
C -0.7536 0.0694 -0.5949
C 1.6972 -0.2673 2.0186
O 1.1116 -0.0868 0.7988
N 2.9620 -0.2035 2.0400
C -0.2470 -0.1291 0.7793
O -3.1557 0.3646 -2.9599
N 0.0406 0.2473 -1.6334
C -2.1013 0.2708 -2.1558

Rotational constants (GHz): 3.776, 0.383, 0.348

## O=C(O/C=N\O)c1n[nH]c(O)n1, C4H4N4O4

16
O=C(O/C=N\O)c1n[nH]c(O)n1
C 0.6322 -0.6579 -0.5966
H 1.2333 -2.7529 3.7053
N -0.5118 1.2017 -1.7749
C -0.2552 0.5234 -0.6163
H 2.0237 -2.6424 -0.0745
O 1.1888 -1.1022 -1.5574
H -2.0988 2.6257 0.5593
N -1.5319 2.0479 -0.0340
C 1.5300 -2.2625 0.8038
N 1.7083 -2.8349 1.9214
H -1.5974 2.9915 -2.9836
N -0.8468 0.9929 0.4655
O -1.8836 3.1082 -2.0718
O 0.9965 -2.2148 2.9470
O 0.7267 -1.1674 0.6631
C -1.3138 2.1436 -1.3563

Rotational constants (GHz): 2.733, 0.451, 0.387

## O=C(O/C=N/O)n1cc(SCO)nn1, C5H6N4O4S

20
O=C(O/C=N/O)n1cc(SCO)nn1
O 2.4980 -0.7641 -0.9530
C -3.8259 -1.7552 1.2266
O 4.6060 3.4074 -0.7495
H -4.5889 -2.4886 1.4734
C -0.1463 -1.5871 -0.3797
N -0.5650 0.5515 0.1619
N -1.6580 -0.1165 0.3170
N 0.3689 -0.3271 -0.2726
C 3.1345 1.8158 -0.6334
O -4.4521 -0.6322 0.7033
C -1.4505 -1.4430 -0.0017
H 4.6119 4.3505 -0.5729
H 0.4488 -2.4220 -0.6959
N 3.2929 3.0548 -0.4394
S -2.7259 -2.6276 0.0545
C 1.6940 0.0328 -0.5715
H 3.8764 1.1122 -0.9832
O 1.8726 1.3391 -0.3652
H -3.7596 0.0276 0.5692
H -3.2318 -1.5283 2.1123

Rotational constants (GHz): 2.093, 0.222, 0.202

## O=C(OCB(O)O)c1cnn[nH]1, C4H6BN3O4

18
O=C(OCB(O)O)c1cnn[nH]1
C -0.5923 -0.2511 -0.2381
H -0.6927 2.4966 -0.9124
H 0.3482 0.7934 2.6469
H 2.4870 -2.3346 2.7717
B 1.4783 -0.9532 1.8689
O -0.6554 -1.4444 -0.0980
H 2.2000 -0.1623 0.2344
N -0.9589 1.8080 -1.5950
O -0.1472 0.6017 0.7005
N -1.3707 2.1805 -2.8055
C 0.1884 -0.0370 1.9618
C -1.4385 0.0177 -2.6738
H -0.6703 -0.6076 2.3100
O 2.4130 -0.8278 0.8895
H -1.6102 -0.9897 -3.0041
N -1.6635 1.0926 -3.4699
C -0.9824 0.4624 -1.4568
O 1.6673 -1.8452 2.8698

Rotational constants (GHz): 2.818, 0.445, 0.431

## O=C(OCC(=O)[C@@H]1C[C@@H]2CCO[C@@]21NO)c1nnsn1, C10H12N4O5S

32
O=C(OCC(=O)[C@@H]1C[C@@H]2CCO[C@@]21NO)c1nnsn1
N 2.6377 -0.1349 2.2774
C 0.3871 0.4096 3.2046
H -0.4143 2.2630 -2.7192
N 1.5694 -0.2283 -0.7363
H -1.8506 -0.8794 -3.5958
H -1.6801 1.6698 2.3126
O -0.5604 -1.2448 -0.5874
H 1.4591 -2.1348 -0.8721
H -1.8703 -0.0494 1.9532
H -1.8370 -2.5915 -1.4451
C -1.0552 -1.1286 -2.8951
C -0.1576 0.0510 -2.5624
O -2.7376 1.3512 -0.0805
N 3.8608 -0.3629 2.6335
H 0.7153 0.1315 -3.2016
H -2.4945 -0.9522 -1.2756
O 0.0814 0.6435 1.9242
H 1.7047 -0.2209 0.2717
H 0.3073 1.9578 -0.3839
N 2.4182 0.1233 4.5473
C -0.8450 1.3987 -2.2231
C 0.1939 -0.1298 -1.0718
C 1.8480 0.1350 3.3586
C -1.5830 1.1762 0.2375
C -1.6047 -1.5328 -1.5295
C -0.4425 1.2515 -0.7397
S 3.9658 -0.2265 4.2796
O 2.0734 -1.4712 -1.2153
H -0.4590 -1.9382 -3.3142
O -0.3879 0.4108 4.1178
H -1.9246 1.4023 -2.3621
C -1.3180 0.8513 1.6924

Rotational constants (GHz): 0.600, 0.199, 0.165